# Computed reaction thermochemistry (gas phase, 298.15 K, machine-learned potential, ±0.03 eV)

| reaction | type | reaction enthalpy (eV) | ΔG (eV) |
| --- | --- | --- | --- |
| N#CCC(=O)CB(O)O + methanol, CO = COC(O)(CC#N)CB(O)O | addition of methanol to the carbonyl group | -0.450 | 0.141 |
| N#CCC(=O)CC#N + hydroxylamine, NO = N#CCC(CC#N)=NO + water, O | oxime formation | -0.543 | -0.490 |
| N#CCC(=O)CC(F)(F)F + hydrogen cyanide, C#N = N#CCC(O)(C#N)CC(F)(F)F | addition of hydrogen cyanide to the carbonyl group | -0.428 | 0.078 |